## Isomers, calculated (isolated molecules, 298.15 K)

### C11H11N (±2 kJ/mol)

isomer: relative enthalpy (kJ/mol)
- C#CC/N=C/Cc1ccccc1: 181
- C/C=C/Cc1ccc(C#N)cc1: 8
- C#C/C=N/CCc1ccccc1: 176
- C#CC/C=N/Cc1ccccc1: 178
- N#C/C=C\CCc1ccccc1: 12
- C#C/C=N\Cc1ccc(C)cc1: 175
- CC/C=C/c1ccc(C#N)cc1: 0
- C#CC/N=C/c1ccc(C)cc1: 161

### C10H21N3O3S (±3 kJ/mol)

- CC[C@H]1C[C@@H](S(C)(=O)=O)[C@H]2N[C@H](O)N[C@H]2[C@@H]1N: 0
- NS(=O)(=O)[C@H]1CC[C@H]2[C@@H](CCO)CNC[C@@H]2N1: 26

### C9H10FN (±2 kJ/mol)

- C/N=C(\C)c1ccc(F)cc1: 5
- C=CC[C@H](F)c1ccncc1: 35
- NC/C=C/c1cccc(F)c1: 19
- FC/C=N/Cc1ccccc1: 38
- FC/N=C/Cc1ccccc1: 10
- C/N=C/Cc1ccc(F)cc1: 18
- CC/N=C/c1ccc(F)cc1: 0
- Nc1cccc(/C=C/CF)c1: 2

### C11H14N3P (±3 kJ/mol)

- CP(C)c1cnc2c(NN)cccc2c1: 12
- CP(C)c1nncn1Cc1ccccc1: 0
- CP(C)c1ccnc2c(NN)cccc12: 13

### C12H12F2O3 (±1.1 kJ/mol)

- COc1ccc(COC(=O)/C=C/C(F)F)cc1: 0
- COc1ccc(COC(=O)/C=C\C(F)F)cc1: 5

### C15H29NOS2 (±1.2 kJ/mol)

- CC[C@]1(C[C@@H](C)C[C@@]2(N)CCSCS2)CCCOC1: 13
- CC[C@]1(C[C@H](C)C[C@]2(N)CCSCS2)CCCOC1: 0
- CC[C@]1(C[C@H](C)C[C@@]2(N)CCSCS2)CCCOC1: 15